## Geometry (calculated, isolated molecules, Å, at the energy minimum)

33
C12H11F3N4O2S
O 0.448 -1.510 2.379
C -3.203 -1.235 -1.276
C 0.650 -0.513 1.705
C -2.674 -2.324 -2.193
C 2.363 0.194 3.337
N 3.731 2.021 3.168
H -2.152 -1.891 -3.048
H 0.141 -1.785 -1.598
F 3.418 2.924 -0.691
C -0.383 -2.226 -0.749
H -2.548 0.382 -0.027
H -3.727 -1.694 -0.437
C 2.148 3.057 -0.369
H -0.372 1.626 -3.393
C 2.212 1.592 1.509
N 3.339 0.962 3.837
C 1.723 0.453 2.138
F 1.978 4.173 0.308
H -3.491 -2.936 -2.571
F 1.433 3.122 -1.479
H -1.543 -1.595 0.934
C -2.093 -0.332 -0.718
C -0.864 1.065 -2.637
N -0.050 -0.212 0.594
H 0.229 0.568 0.020
H 0.337 -2.756 -0.127
N 3.176 2.341 2.007
S -1.567 -3.457 -1.326
H 2.077 -0.670 3.917
C -1.050 -1.132 0.079
H -3.914 -0.610 -1.818
O 1.668 1.958 0.310
C -1.441 0.438 -1.783
SMILES: C#C[C@H]1CCSC[C@H]1NC(=O)c1cnnnc1OC(F)(F)F